Vibrations (calculated, gas phase, harmonic)

**C[C@@](N)(CNO)n1nnc(OC(F)(F)F)n1, C5H9F3N6O2**

Frequencies (harmonic, cm-1): 15, 26, 58, 90, 102, 109, 181, 200, 219, 258, 269, 304, 313, 349, 368, 382, 412, 423, 451, 471, 490, 553, 596, 625, 631, 721, 725, 752, 806, 840, 845, 906, 948, 951, 985, 1046, 1068, 1077, 1102, 1133, 1185, 1223, 1252, 1260, 1269, 1289, 1301, 1336, 1337, 1367, 1375, 1417, 1419, 1461, 1466, 1500, 1502, 1514, 1568, 1667, 3050, 3074, 3130, 3134, 3147, 3509, 3524, 3618, 3839
Zero-point energy: 113.7 kcal/mol
Entropy at 298.15 K (vibrations below 60 cm^-1 counted as 60): 514.5 J/(mol K)
Rotational constants (GHz): 1.223, 0.255, 0.242

**C[C@@](N)(F)[C@]1(F)CSCN1C(N)=O, C6H11F2N3OS**

Frequencies (harmonic, cm-1): 57, 71, 100, 145, 184, 223, 238, 251, 268, 315, 335, 341, 362, 395, 403, 436, 444, 464, 505, 541, 583, 599, 626, 692, 771, 804, 807, 816, 840, 882, 954, 968, 993, 1044, 1059, 1066, 1116, 1147, 1184, 1204, 1235, 1254, 1277, 1324, 1347, 1391, 1429, 1438, 1483, 1490, 1500, 1518, 1640, 1666, 1752, 3061, 3062, 3073, 3147, 3152, 3164, 3171, 3535, 3610, 3628, 3737
Zero-point energy: 117.7 kcal/mol
Entropy at 298.15 K (vibrations below 60 cm^-1 counted as 60): 466.8 J/(mol K)
Rotational constants (GHz): 0.839, 0.784, 0.522

**C[C@@](N)(/N=C/C1CCCCC1)Oc1nn[nH]n1, C10H18N6O**

Frequencies (harmonic, cm-1): 21, 35, 54, 66, 73, 133, 141, 185, 201, 235, 262, 292, 314, 324, 338, 350, 389, 420, 433, 449, 471, 510, 570, 576, 586, 685, 724, 746, 781, 796, 802, 805, 862, 876, 883, 905, 928, 952, 978, 991, 1006, 1025, 1052, 1067, 1076, 1079, 1098, 1108, 1129, 1146, 1170, 1175, 1188, 1218, 1254, 1268, 1275, 1290, 1299, 1320, 1339, 1347, 1365, 1371, 1376, 1387, 1389, 1405, 1409, 1418, 1486, 1491, 1493, 1496, 1498, 1501, 1510, 1511, 1586, 1638, 1730, 2990, 3016, 3016, 3019, 3023, 3039, 3054, 3068, 3075, 3076, 3080, 3086, 3090, 3141, 3154, 3535, 3637, 3668
Zero-point energy: 187.1 kcal/mol
Entropy at 298.15 K (vibrations below 60 cm^-1 counted as 60): 534.9 J/(mol K)
Rotational constants (GHz): 1.375, 0.184, 0.174

**C[C@@](N)(/N=C\C1CCCCC1)Oc1nn[nH]n1, C10H18N6O**

Frequencies (harmonic, cm-1): 24, 43, 53, 72, 96, 139, 165, 187, 235, 241, 278, 292, 311, 328, 340, 360, 399, 409, 444, 455, 474, 516, 557, 567, 620, 674, 724, 741, 782, 797, 802, 821, 854, 862, 895, 919, 924, 932, 972, 981, 996, 1024, 1053, 1074, 1075, 1090, 1094, 1117, 1120, 1150, 1169, 1187, 1188, 1209, 1246, 1269, 1273, 1293, 1300, 1325, 1339, 1345, 1368, 1372, 1378, 1388, 1390, 1396, 1417, 1430, 1486, 1490, 1493, 1494, 1497, 1500, 1508, 1510, 1580, 1644, 1704, 3007, 3010, 3016, 3023, 3026, 3056, 3062, 3064, 3073, 3076, 3080, 3095, 3113, 3145, 3152, 3522, 3621, 3669
Zero-point energy: 187.4 kcal/mol
Entropy at 298.15 K (vibrations below 60 cm^-1 counted as 60): 526.2 J/(mol K)
Rotational constants (GHz): 0.672, 0.360, 0.273